**Heats of reaction, computed (isolated molecules, 298.15 K, from a machine-learned potential, ±0.7 kcal/mol)**

reaction: type | ΔH (kcal/mol) | Gibbs energy of reaction (kcal/mol) | log10 K
- CCC1CCC(NC(C)=O)C1 + methane (C) = ethane (CC) + CC(=O)NC1CCC(C)C1: exchange of groups with methane | 2.5 | 1.3 | -1.0
- CCC1CCC(S(C)(=O)=O)C1 + chlorine (ClCl) = CC(Cl)C1CCC(S(C)(=O)=O)C1 + hydrogen chloride (Cl): chlorination of a saturated carbon | -32.2 | -31.2 | 22.9
- CCC1CCC(SC)C1 + chlorine (ClCl) = CCC1CCC(SC)C1Cl + hydrogen chloride (Cl): chlorination of a saturated carbon | -32.6 | -31.5 | 23.1
- CCC1CCC([N+](=O)[O-])C1 + chlorine (ClCl) = CCC1CC([N+](=O)[O-])CC1Cl + hydrogen chloride (Cl): chlorination of a saturated carbon | -31.5 | -30.7 | 22.5
- CCC1CCC(c2ccccc2)C1 + nitric acid (O[N+](=O)[O-]) = CCC1CCC(c2ccc([N+](=O)[O-])cc2)C1 + water (O): nitration of the aromatic ring with nitric acid | -31.4 | -29.5 | 21.7
- CN(C)C1CCC(N(C)C)C1 + chlorine (ClCl) = CN(C)C1CCC(N(C)C)C1Cl + hydrogen chloride (Cl): chlorination of a saturated carbon | -29.1 | -28.9 | 21.2
- COC(=O)C1CCC(C(=O)O)C1 + methanol (CO) = COC(=O)C1CCC(C(=O)OC)C1 + water (O): esterification with methanol | -5.1 | -3.7 | 2.7
- COC(=O)C1CCC(C(=O)OC)C1 + chlorine (ClCl) = COC(=O)C1CCC(C(=O)OCCl)C1 + hydrogen chloride (Cl): chlorination of a saturated carbon | -26.3 | -25.5 | 18.7